Acidities, calculated (gas phase, 298.15 K, from a machine-learned potential, ±2 kJ/mol)

C#Cc1nc(C(=O)O)cs1

ion formed	atom	deprotonation enthalpy (kJ/mol)
C#Cc1nc(C(=O)[O-])cs1	O	1415
[C-]#Cc1nc(C(=O)O)cs1	C	1469

NCC(=O)Cl

ion formed	atom	deprotonation enthalpy (kJ/mol)
N[CH-]C(=O)Cl	C	1470
[NH-]CC(=O)Cl	N	1579

COC(=O)c1cc2cccc(C(F)(F)F)c2[nH]1

ion formed	atom	deprotonation enthalpy (kJ/mol)
COC(=O)c1cc2cccc(C(F)(F)F)c2[n-]1	N	1415

Nc1cc(SCOC(F)(F)F)nnn1

ion formed	atom	deprotonation enthalpy (kJ/mol)
[NH-]c1cc(SCOC(F)(F)F)nnn1	N	1410

C#CCC=CCC(F)(F)F

ion formed	atom	deprotonation enthalpy (kJ/mol)
[C-]#CCC=CCC(F)(F)F	C	1569